Reaction enthalpies from bond strengths, calculated (gas phase, 298.15 K, bond dissociation enthalpies in kcal/mol, machine-learned potential, ±0.5 kcal/mol)

Cc1c[nH]c(N(C)C)n1 + N (ammonia) → CN(C)c1nc(CN)c[nH]1 + [H][H] (hydrogen); broken C-H in Cc1c[nH]c(N(C)C)n1 89.5, N-H in N (ammonia) 107.2; formed C-N in CN(C)c1nc(CN)c[nH]1 73.8, H-H in [H][H] (hydrogen) 104.1; ΔH 196.7 - 177.9 = 18.8 kcal/mol